# Reaction enthalpies from bond strengths, calculated (isolated molecules, 298.15 K, bond dissociation enthalpies in kJ/mol, from a machine-learned potential, ±2 kJ/mol)

CC(C)(C)c1ccc(C#N)cc1 + Br (hydrogen bromide) → CC(C)(Br)c1ccc(C#N)cc1 + C (methane)
Broken: C-C in CC(C)(C)c1ccc(C#N)cc1 313.3, Br-H in Br (hydrogen bromide) 364.7
Formed: C-Br in CC(C)(Br)c1ccc(C#N)cc1 238.1, C-H in C (methane) 438.0
ΔH = 678.0 - 676.1 = 1.9 kJ/mol

COc1ccc(C=O)s1 + ClCl (chlorine) → Cl (hydrogen chloride) + COc1cc(Cl)c(C=O)s1
Broken: H-C in COc1ccc(C=O)s1 483.3, Cl-Cl in ClCl (chlorine) 242.0
Formed: H-Cl in Cl (hydrogen chloride) 431.1, C-Cl in COc1cc(Cl)c(C=O)s1 408.0
ΔH = 725.3 - 839.1 = -113.8 kJ/mol